## Calculated bond strengths (isolated molecules, 298.15 K, ±2 kJ/mol)

### NCc1cccc(CCS)c1

{"bond": "C-C", "radicals_formed": "[CH2]c1cccc(CN)c1 + [CH2]S", "bond_dissociation_enthalpy_kj_per_mol": 301.6}
{"bond": "C-N", "radicals_formed": "[NH2] (amino radical) + [CH2]c1cccc(CCS)c1", "bond_dissociation_enthalpy_kj_per_mol": 305.8}
{"bond": "C-S", "radicals_formed": "[CH2]Cc1cccc(CN)c1 + [SH] (sulfanyl radical)", "bond_dissociation_enthalpy_kj_per_mol": 317.8}
{"bond": "C-H", "radicals_formed": "N[CH]c1cccc(CCS)c1 + [H] (hydrogen atom)", "bond_dissociation_enthalpy_kj_per_mol": 333.9}
{"bond": "S-H", "radicals_formed": "NCc1cccc(CC[S])c1 + [H] (hydrogen atom)", "bond_dissociation_enthalpy_kj_per_mol": 366.8}
{"bond": "C-H", "radicals_formed": "NCc1cccc([CH]CS)c1 + [H] (hydrogen atom)", "bond_dissociation_enthalpy_kj_per_mol": 367.5}
{"bond": "C-H", "radicals_formed": "NCc1cccc(C[CH]S)c1 + [H] (hydrogen atom)", "bond_dissociation_enthalpy_kj_per_mol": 393.5}
{"bond": "C-C", "radicals_formed": "[CH2]N + SCCc1c[c]ccc1", "bond_dissociation_enthalpy_kj_per_mol": 398.2}
{"bond": "N-H", "radicals_formed": "[NH]Cc1cccc(CCS)c1 + [H] (hydrogen atom)", "bond_dissociation_enthalpy_kj_per_mol": 420.6}
{"bond": "C-C", "radicals_formed": "NCc1c[c]ccc1 + [CH2]CS", "bond_dissociation_enthalpy_kj_per_mol": 429.3}
{"bond": "C-H", "radicals_formed": "NCc1[c]c(CCS)ccc1 + [H] (hydrogen atom)", "bond_dissociation_enthalpy_kj_per_mol": 470.0}
{"bond": "C-H", "radicals_formed": "NCc1c[c]cc(CCS)c1 + [H] (hydrogen atom)", "bond_dissociation_enthalpy_kj_per_mol": 470.5}
{"bond": "C-H", "radicals_formed": "NCc1cc[c]c(CCS)c1 + [H] (hydrogen atom)", "bond_dissociation_enthalpy_kj_per_mol": 471.5}
{"bond": "C-H", "radicals_formed": "NCc1[c]ccc(CCS)c1 + [H] (hydrogen atom)", "bond_dissociation_enthalpy_kj_per_mol": 471.8}

### C#Cc1cc2cccc(CN)c2[nH]1

{"bond": "C-N", "radicals_formed": "C#Cc1cc2cccc([CH2])c2[nH]1 + [NH2] (amino radical)", "bond_dissociation_enthalpy_kj_per_mol": 315.0}
{"bond": "C-H", "radicals_formed": "C#Cc1cc2cccc([CH]N)c2[nH]1 + [H] (hydrogen atom)", "bond_dissociation_enthalpy_kj_per_mol": 349.7}
{"bond": "N-H", "radicals_formed": "C#CC1=Cc2cccc(CN)c2[N]1 + [H] (hydrogen atom)", "bond_dissociation_enthalpy_kj_per_mol": 397.6}
{"bond": "C-C", "radicals_formed": "C#Cc1cc2ccc[c]c2[nH]1 + [CH2]N", "bond_dissociation_enthalpy_kj_per_mol": 417.8}
{"bond": "N-H", "radicals_formed": "C#Cc1cc2cccc(C[NH])c2[nH]1 + [H] (hydrogen atom)", "bond_dissociation_enthalpy_kj_per_mol": 421.5}
{"bond": "C-H", "radicals_formed": "C#Cc1cc2cc[c]c(CN)c2[nH]1 + [H] (hydrogen atom)", "bond_dissociation_enthalpy_kj_per_mol": 472.6}
{"bond": "C-H", "radicals_formed": "C#Cc1cc2c[c]cc(CN)c2[nH]1 + [H] (hydrogen atom)", "bond_dissociation_enthalpy_kj_per_mol": 473.0}
{"bond": "C-H", "radicals_formed": "C#Cc1cc2[c]ccc(CN)c2[nH]1 + [H] (hydrogen atom)", "bond_dissociation_enthalpy_kj_per_mol": 474.0}
{"bond": "C-H", "radicals_formed": "C#Cc1[c]c2cccc(CN)c2[nH]1 + [H] (hydrogen atom)", "bond_dissociation_enthalpy_kj_per_mol": 503.5}
{"bond": "C-H", "radicals_formed": "[C]#Cc1cc2cccc(CN)c2[nH]1 + [H] (hydrogen atom)", "bond_dissociation_enthalpy_kj_per_mol": 513.1}
{"bond": "C-C", "radicals_formed": "[C]#C + NCc1cccc2c[c][nH]c12", "bond_dissociation_enthalpy_kj_per_mol": 613.6}

### CC(C)CC(=O)O

{"bond": "C-C", "radicals_formed": "C[CH]C (isopropyl radical) + [CH2]C(=O)O", "bond_dissociation_enthalpy_kj_per_mol": 354.5}
{"bond": "C-C", "radicals_formed": "[CH3] (methyl radical) + C[CH]CC(=O)O", "bond_dissociation_enthalpy_kj_per_mol": 371.3}
{"bond": "C-C", "radicals_formed": "[CH2]C(C)C + O=[C]O", "bond_dissociation_enthalpy_kj_per_mol": 390.8}
{"bond": "C-H", "radicals_formed": "CC(C)[CH]C(=O)O + [H] (hydrogen atom)", "bond_dissociation_enthalpy_kj_per_mol": 395.1}
{"bond": "C-H", "radicals_formed": "C[C](C)CC(=O)O + [H] (hydrogen atom)", "bond_dissociation_enthalpy_kj_per_mol": 406.1}
{"bond": "C-H", "radicals_formed": "[CH2]C(C)CC(=O)O + [H] (hydrogen atom)", "bond_dissociation_enthalpy_kj_per_mol": 427.0}
{"bond": "C-O", "radicals_formed": "CC(C)C[C]=O + [OH] (hydroxyl radical)", "bond_dissociation_enthalpy_kj_per_mol": 457.6}
{"bond": "O-H", "radicals_formed": "CC(C)CC([O])=O + [H] (hydrogen atom)", "bond_dissociation_enthalpy_kj_per_mol": 457.8}

### C#CCS(=O)(=O)NCNC(C)=O

{"bond": "C-S", "radicals_formed": "C#C[CH2] + CC(=O)NCN[S](=O)=O", "bond_dissociation_enthalpy_kj_per_mol": 259.1}
{"bond": "N-S", "radicals_formed": "C#CC[S](=O)=O + CC(=O)NC[NH]", "bond_dissociation_enthalpy_kj_per_mol": 330.3}
{"bond": "C-N", "radicals_formed": "C#CCS([NH])(=O)=O + [CH2]NC(C)=O", "bond_dissociation_enthalpy_kj_per_mol": 371.5}
{"bond": "C-C", "radicals_formed": "C#CCS(=O)(=O)NCN[C]=O + [CH3] (methyl radical)", "bond_dissociation_enthalpy_kj_per_mol": 378.5}
{"bond": "C-H", "radicals_formed": "C#C[CH]S(=O)(=O)NCNC(C)=O + [H] (hydrogen atom)", "bond_dissociation_enthalpy_kj_per_mol": 383.5}
{"bond": "C-H", "radicals_formed": "C#CCS(=O)(=O)N[CH]NC(C)=O + [H] (hydrogen atom)", "bond_dissociation_enthalpy_kj_per_mol": 395.8}
{"bond": "C-N", "radicals_formed": "C#CCS(=O)(=O)N[CH2] + CC([NH])=O", "bond_dissociation_enthalpy_kj_per_mol": 407.8}
{"bond": "C-H", "radicals_formed": "C#CCS(=O)(=O)NCNC([CH2])=O + [H] (hydrogen atom)", "bond_dissociation_enthalpy_kj_per_mol": 411.6}
{"bond": "C-N", "radicals_formed": "C#CCS(=O)(=O)NC[NH] + C[C]=O (acetyl radical)", "bond_dissociation_enthalpy_kj_per_mol": 419.8}
{"bond": "N-H", "radicals_formed": "C#CCS(=O)(=O)[N]CNC(C)=O + [H] (hydrogen atom)", "bond_dissociation_enthalpy_kj_per_mol": 448.2}
{"bond": "N-H", "radicals_formed": "C#CCS(=O)(=O)NC[N]C(C)=O + [H] (hydrogen atom)", "bond_dissociation_enthalpy_kj_per_mol": 460.9}
{"bond": "C-C", "radicals_formed": "[C]#C + [CH2]S(=O)(=O)NCNC(C)=O", "bond_dissociation_enthalpy_kj_per_mol": 524.2}
{"bond": "C-H", "radicals_formed": "[C]#CCS(=O)(=O)NCNC(C)=O + [H] (hydrogen atom)", "bond_dissociation_enthalpy_kj_per_mol": 560.8}